Conformers, calculated (isolated molecules, atoms numbered as in the SMILES, hydrogens last, from a machine-learned potential, ±0.4 kJ/mol)

CC(C)(C)C[C@@H](C=O)CO:

conformer  shape                                                                                                                         energy above the lowest (kJ/mol)
1          C1-C2-C5-C6 -66°; C2-C5-C6-C7 133°; C5-C6-C7-O8 128°; C5-C6-C9-O10 174°; C6-C9-O10-H26 67°; hydrogen bond O10-H···O8 2.18 Å   0.0
2          C1-C2-C5-C6 174°; C2-C5-C6-C7 138°; C5-C6-C7-O8 122°; C5-C6-C9-O10 -60°; C6-C9-O10-H26 -68°; hydrogen bond O10-H···O8 2.17 Å  0.4
3          C1-C2-C5-C6 82°; C2-C5-C6-C7 170°; C5-C6-C7-O8 123°; C5-C6-C9-O10 -178°; C6-C9-O10-H26 67°; hydrogen bond O10-H···O8 2.11 Å   5.6
4          C1-C2-C5-C6 49°; C2-C5-C6-C7 -74°; C5-C6-C7-O8 143°; C5-C6-C9-O10 -82°; C6-C9-O10-H26 -65°; hydrogen bond O10-H···O8 2.09 Å   10.2
5          C1-C2-C5-C6 -176°; C2-C5-C6-C7 82°; C5-C6-C7-O8 -145°; C5-C6-C9-O10 60°; C6-C9-O10-H26 70°                                    10.4

Nc1cc(O)cc(/N=N/[C@@H](/C=N/O)C(=O)c2ccsc2)c1:

conformer  shape                                                                                               energy above the lowest (kJ/mol)
1          H22-N1-C2-C3 -159°; C3-C4-O5-H25 -179°; C6-C7-N8-N9 176°; N8-N9-C10-C11 140°; N9-C10-C11-N12 -125°  0.0
2          H22-N1-C2-C3 -26°; C3-C4-O5-H25 179°; C6-C7-N8-N9 -12°; N8-N9-C10-C11 130°; N9-C10-C11-N12 -124°    1.1
3          H22-N1-C2-C3 159°; C3-C4-O5-H25 1°; C6-C7-N8-N9 175°; N8-N9-C10-C11 -77°; N9-C10-C11-N12 -111°      1.8
4          H22-N1-C2-C3 -27°; C3-C4-O5-H25 -1°; C6-C7-N8-N9 -12°; N8-N9-C10-C11 121°; N9-C10-C11-N12 128°      4.7
5          H22-N1-C2-C3 158°; C3-C4-O5-H25 2°; C6-C7-N8-N9 -10°; N8-N9-C10-C11 136°; N9-C10-C11-N12 -125°      6.0

N#Cc1[nH]c(O)nc1C(F)F:

conformer  shape                                  energy above the lowest (kJ/mol)
1          N4-C5-O6-H13 179°; N7-C8-C9-F10 -166°  0.0
2          N4-C5-O6-H13 -2°; N7-C8-C9-F10 120°    27.4

O=C[C@@H]1CCN(C(F)(F)F)C(=O)C1:

conformer  shape                               energy above the lowest (kJ/mol)
1          O1-C2-C3-C4 -2°; C5-N6-C7-F8 -29°   0.0
2          O1-C2-C3-C4 -11°; C5-N6-C7-F8 145°  1.3
3          O1-C2-C3-C4 111°; C5-N6-C7-F8 146°  2.4
4          O1-C2-C3-C4 -115°; C5-N6-C7-F8 91°  3.4

CS(=O)(=O)[C@@H]1C[C@H]([N+](=O)[O-])OC1=O:

conformer  shape                               energy above the lowest (kJ/mol)
1          C1-S2-C5-C6 174°; C6-C7-N8-O9 59°   0.0
2          C1-S2-C5-C6 128°; C6-C7-N8-O9 85°   1.8
3          C1-S2-C5-C6 -71°; C6-C7-N8-O9 58°   19.0
4          C1-S2-C5-C6 -60°; C6-C7-N8-O9 -93°  26.3

CC(=O)CC(=O)C(=O)CC(N)=O:

conformer  shape                                                                                                                        energy above the lowest (kJ/mol)
1          C1-C2-C4-C5 161°; C2-C4-C5-O6 121°; C4-C5-C7-O8 -13°; C5-C7-C9-C10 -84°; C7-C9-C10-N11 8°; hydrogen bond N11-H···O3 2.00 Å   0.0
2          C1-C2-C4-C5 178°; C2-C4-C5-O6 118°; C4-C5-C7-O8 -31°; C5-C7-C9-C10 161°; C7-C9-C10-N11 25°; hydrogen bond N11-H···O8 2.00 Å  1.7
3          C1-C2-C4-C5 157°; C2-C4-C5-O6 111°; C4-C5-C7-O8 2°; C5-C7-C9-C10 63°; C7-C9-C10-N11 -154°                                    4.5